Geometry and vibrations, computed (gas phase, Å, at the energy minimum)

**CN(CCl)[C@@H](CCCc1ccc(P(C)C)c(NO)c1)c1ncsn1, C16H24ClN4OPS**

Vibrational wavenumbers, cm⁻¹: 14, 26, 34, 42, 50, 56, 63, 65, 76, 119, 132, 137, 151, 169, 182, 192, 207, 209, 213, 219, 241, 262, 273, 282, 301, 324, 345, 360, 366, 378, 386, 438, 459, 463, 501, 520, 535, 551, 568, 592, 600, 647, 650, 691, 704, 708, 735, 748, 772, 799, 805, 828, 830, 851, 853, 876, 884, 889, 901, 919, 923, 946, 963, 969, 970, 993, 1025, 1037, 1070, 1084, 1089, 1096, 1115, 1140, 1158, 1164, 1181, 1198, 1223, 1233, 1259, 1283, 1291, 1305, 1312, 1315, 1316, 1329, 1334, 1338, 1354, 1375, 1385, 1387, 1392, 1409, 1434, 1453, 1462, 1466, 1469, 1480, 1482, 1484, 1489, 1494, 1498, 1505, 1507, 1515, 1518, 1536, 1606, 1655, 2999, 3006, 3024, 3028, 3031, 3036, 3048, 3061, 3076, 3099, 3104, 3117, 3117, 3130, 3131, 3131, 3137, 3171, 3196, 3209, 3228, 3234, 3486, 3778
Zero-point energy: 1027.4 kJ/mol
Entropy at 298.15 K (vibrations below 60 cm^-1 counted as 60): 724.0 J/(mol K)
Rotational constants (GHz): 0.266, 0.105, 0.091

48
CN(CCl)[C@@H](CCCc1ccc(P(C)C)c(NO)c1)c1ncsn1
C 0.344 -0.455 4.941
C 2.015 0.432 3.493
H 0.233 3.257 -0.407
C -1.613 0.051 2.879
C 0.088 1.388 1.642
N 0.698 -0.028 3.595
C -0.641 2.604 -0.466
H -1.934 1.539 0.881
C -3.723 -0.319 3.233
H 1.813 -1.918 -6.488
O -1.744 -2.307 -0.792
H 1.211 0.991 -4.413
H 2.698 -0.262 3.967
C 2.141 -2.666 -3.553
H 1.847 -3.045 -2.576
H -1.260 -2.415 0.035
H -0.547 1.672 3.680
C 0.374 1.763 -2.611
P 0.657 -1.974 -4.391
H 2.306 0.637 2.473
C 1.463 -1.142 -5.808
H 0.931 2.068 1.779
H 0.426 0.555 1.024
C -0.329 0.835 3.004
H 2.915 -1.909 -3.426
Cl 2.339 2.045 4.378
H 0.248 0.394 5.626
H -0.600 -0.996 4.916
H -1.024 -2.711 -2.566
H 2.315 -0.532 -5.510
H 2.536 -3.495 -4.141
C -0.427 -0.842 -2.092
N -0.709 -2.185 -1.757
C -0.336 1.490 -1.443
H -4.727 -0.204 3.612
H 0.743 -0.526 -6.344
N -1.693 -1.030 2.128
C 0.294 -0.578 -3.271
S -3.244 -1.572 2.190
H -1.297 3.028 1.531
C -1.031 2.151 0.938
H -1.310 -0.071 -0.323
C -0.749 0.182 -1.208
C 0.668 0.745 -3.511
H 1.114 -1.125 5.316
N -2.736 0.490 3.524
H 0.705 2.773 -2.816
H -1.449 3.217 -0.874

**c1ncc2c(n1)CCSCC2, C8H10N2S**

Vibrational wavenumbers, cm⁻¹: 82, 111, 202, 211, 255, 295, 334, 408, 421, 506, 528, 600, 614, 664, 719, 737, 788, 821, 917, 926, 937, 951, 968, 1007, 1038, 1040, 1132, 1165, 1166, 1183, 1215, 1250, 1263, 1275, 1295, 1327, 1331, 1372, 1377, 1436, 1463, 1468, 1474, 1489, 1494, 1602, 1625, 3034, 3044, 3044, 3050, 3082, 3103, 3107, 3111, 3155, 3191
Zero-point energy: 451.0 kJ/mol
Entropy at 298.15 K (vibrations below 60 cm^-1 counted as 60): 392.5 J/(mol K)
Rotational constants (GHz): 2.086, 0.719, 0.572

21
c1ncc2c(n1)CCSCC2
C 1.507 -0.019 -0.926
H -1.538 1.763 -0.026
H 0.034 0.964 -2.182
C -0.644 2.019 0.544
C -0.338 -0.493 0.767
H -0.864 0.837 2.317
N -1.455 -2.617 0.653
H 2.217 0.304 -0.162
H -1.918 -1.176 2.049
H 0.799 1.018 1.782
H 1.668 1.590 -2.349
S 0.631 2.643 -0.568
C -0.655 -2.887 -0.374
H -0.886 2.882 1.165
C -1.278 -1.416 1.207
H -0.778 -3.853 -0.845
N 0.286 -2.095 -0.886
C 0.451 -0.895 -0.318
H 2.040 -0.632 -1.651
C 0.940 1.217 -1.629
C -0.222 0.847 1.434

**C#CON[C@@]1(O)C[C@@]1(Cl)/C(=N\c1cccc(C#N)c1Br)OC, C14H11BrClN3O3**

Vibrational wavenumbers, cm⁻¹: 21, 23, 39, 58, 67, 84, 85, 106, 116, 121, 149, 172, 182, 192, 194, 226, 237, 245, 251, 273, 312, 349, 378, 382, 400, 408, 431, 436, 484, 499, 523, 526, 531, 545, 568, 593, 606, 639, 648, 697, 724, 734, 785, 814, 832, 850, 863, 922, 935, 946, 992, 1000, 1018, 1048, 1055, 1083, 1091, 1124, 1133, 1160, 1183, 1188, 1221, 1252, 1287, 1303, 1310, 1323, 1357, 1412, 1440, 1452, 1480, 1489, 1492, 1496, 1502, 1611, 1626, 1723, 2216, 2282, 3062, 3146, 3152, 3185, 3193, 3206, 3219, 3257, 3458, 3476, 3800
Zero-point energy: 602.3 kJ/mol
Entropy at 298.15 K (vibrations below 60 cm^-1 counted as 60): 652.3 J/(mol K)
Rotational constants (GHz): 0.327, 0.172, 0.141

33
C#CON[C@@]1(O)C[C@@]1(Cl)/C(=N\c1cccc(C#N)c1Br)OC
C 1.216 3.441 1.732
C -0.563 -4.042 -1.033
C -1.999 2.062 1.611
C 0.032 -3.664 0.172
H -2.143 3.106 1.861
H 2.903 1.792 0.296
Cl -0.830 1.467 -2.642
O 1.627 3.254 0.506
O 1.988 2.370 -2.061
C -1.344 -3.129 -1.726
H -0.406 -5.042 -1.407
Br 0.669 -1.844 2.272
C 0.846 -4.613 0.874
N -1.215 -0.200 0.537
C -0.951 -1.452 -0.020
N 1.886 1.826 0.275
N 1.498 -5.406 1.409
C -0.805 0.871 -0.009
C -1.537 -1.849 -1.224
H -1.518 1.531 2.427
H -1.805 -3.414 -2.660
O -1.145 2.067 0.462
H 1.524 -0.160 -2.398
C 0.073 1.006 -1.212
H -2.150 -1.136 -1.757
C 0.863 3.688 2.854
C 1.284 0.128 -1.386
H 1.601 3.247 -1.973
H 0.553 3.908 3.844
C 1.468 1.574 -1.065
C -0.166 -2.376 0.678
H -2.943 1.579 1.370
H 1.489 -0.592 -0.608

**COC(=O)c1cc(C(C)C)ccn1, C10H13NO2**

Vibrational wavenumbers, cm⁻¹: 31, 36, 98, 113, 131, 162, 203, 209, 234, 260, 305, 319, 343, 360, 434, 463, 493, 569, 600, 709, 745, 788, 801, 870, 872, 926, 935, 943, 977, 992, 1010, 1027, 1091, 1123, 1140, 1142, 1185, 1187, 1222, 1249, 1280, 1302, 1336, 1352, 1388, 1405, 1422, 1451, 1484, 1493, 1497, 1498, 1506, 1507, 1510, 1519, 1608, 1649, 1770, 3035, 3036, 3039, 3065, 3111, 3116, 3118, 3120, 3146, 3171, 3181, 3189, 3207
Zero-point energy: 567.1 kJ/mol
Entropy at 298.15 K (vibrations below 60 cm^-1 counted as 60): 471.4 J/(mol K)
Rotational constants (GHz): 1.556, 0.448, 0.376

26
COC(=O)c1cc(C(C)C)ccn1
H -2.637 -0.490 1.231
H -3.108 -2.552 -1.047
H 3.796 0.985 3.148
O 1.901 -0.484 2.152
C 4.230 0.691 2.196
H -2.797 -0.220 -1.806
C -0.019 -0.110 0.143
H -0.231 -0.779 0.965
O 3.306 0.935 1.131
H -4.101 -0.621 0.258
H -1.625 -2.463 -0.099
C -2.280 -0.560 -0.907
N 1.586 1.389 -0.844
H -1.548 -2.373 -1.859
H -3.242 0.920 0.361
C -0.933 0.118 -0.884
C 0.711 1.602 -1.823
H 4.492 -0.363 2.235
C 2.160 0.268 1.242
C -2.129 -2.078 -0.986
C 1.208 0.541 0.117
C -0.542 0.999 -1.886
H 1.024 2.289 -2.599
H 5.099 1.296 1.966
H -1.205 1.219 -2.712
C -3.115 -0.160 0.308